Calculated conformers (gas phase, atoms numbered as in the SMILES, hydrogens last, machine-learned potential, ±0.1 kcal/mol):

O=CC(=O)B(O)O:

conformer,shape,ΔE (kcal/mol)
1,O1-C2-C3-O4 -179°; C2-C3-B5-O6 -180°; C3-B5-O6-H9 0°; C3-B5-O7-H10 0°; hydrogen bond O7-H···O1 2.06 Å,0.00
2,O1-C2-C3-O4 180°; C2-C3-B5-O6 180°; C3-B5-O6-H9 180°; C3-B5-O7-H10 0°; hydrogen bond O7-H···O1 1.97 Å,1.18
3,O1-C2-C3-O4 -179°; C2-C3-B5-O6 -180°; C3-B5-O6-H9 0°; C3-B5-O7-H10 180°; hydrogen bond O6-H···O4 2.27 Å,2.88

10
O=CC(=O)B(O)O conformer 1, 0.00 kcal/mol
O -1.007 -0.274 1.908
C -0.761 -1.070 1.031
C -0.040 -0.660 -0.245
O 0.155 -1.529 -1.079
B 0.448 0.864 -0.488
O 1.071 1.132 -1.651
O 0.248 1.832 0.424
H -1.042 -2.133 1.096
H 1.141 0.344 -2.196
H -0.212 1.494 1.200

10
O=CC(=O)B(O)O conformer 2, 1.18 kcal/mol
O -0.797 0.416 -1.954
C -0.752 -0.668 -1.416
C -0.168 -0.875 -0.021
O -0.184 -2.015 0.404
B 0.423 0.391 0.794
O 0.923 0.142 2.020
O 0.409 1.629 0.257
H -1.130 -1.583 -1.899
H 1.261 0.936 2.441
H 0.016 1.627 -0.626

10
O=CC(=O)B(O)O conformer 3, 2.88 kcal/mol
O 0.657 1.599 1.687
C 1.326 0.929 0.945
C 0.743 -0.046 -0.068
O 1.550 -0.670 -0.744
B -0.827 -0.323 -0.320
O -1.121 -1.241 -1.267
O -1.778 0.327 0.375
H 2.430 0.958 0.934
H -0.315 -1.594 -1.659
H -2.664 0.061 0.117

O=CC(=O)C(=O)C(=O)O:

conformer,shape,ΔE (kcal/mol)
1,O1-C2-C3-O4 166°; C2-C3-C5-O6 112°; C3-C5-C7-O8 -2°; C5-C7-O9-H11 0°; hydrogen bond O9-H···O6 2.15 Å,0.00
2,O1-C2-C3-O4 -166°; C2-C3-C5-O6 -119°; C3-C5-C7-O8 12°; C5-C7-O9-H11 -179°,1.03
3,O1-C2-C3-O4 -179°; C2-C3-C5-O6 -104°; C3-C5-C7-O8 -178°; C5-C7-O9-H11 -180°,2.63

11
O=CC(=O)C(=O)C(=O)O conformer 1, 0.00 kcal/mol
O -1.411 1.583 0.525
C -1.789 0.739 -0.248
C -1.045 -0.579 -0.339
O -1.490 -1.545 -0.900
C 0.302 -0.617 0.391
O 0.501 -1.282 1.375
C 1.406 0.218 -0.248
O 1.208 0.811 -1.271
O 2.555 0.199 0.413
H -2.676 0.839 -0.888
H 2.438 -0.368 1.191

11
O=CC(=O)C(=O)C(=O)O conformer 2, 1.03 kcal/mol
O 0.966 -1.674 0.866
C -0.239 -1.681 0.882
C -1.007 -0.377 0.775
O -2.180 -0.301 1.028
C -0.168 0.858 0.406
O -0.071 1.809 1.129
C 0.447 0.766 -0.984
O 0.087 -0.093 -1.746
O 1.347 1.708 -1.230
H -0.847 -2.588 1.008
H 1.665 1.574 -2.133

11
O=CC(=O)C(=O)C(=O)O conformer 3, 2.63 kcal/mol
O 0.140 1.729 1.249
C -0.270 0.692 1.706
C -0.804 -0.391 0.787
O -1.237 -1.433 1.208
C -0.798 -0.062 -0.711
O -1.808 0.232 -1.285
C 0.543 -0.154 -1.450
O 0.700 0.102 -2.604
O 1.497 -0.566 -0.596
H -0.292 0.457 2.780
H 2.330 -0.607 -1.083

O=CC(=O)C(=O)C(F)F:

conformer,shape,ΔE (kcal/mol)
1,O1-C2-C3-O4 172°; C2-C3-C5-O6 126°; C3-C5-C7-F8 -145°,0.00
2,O1-C2-C3-O4 160°; C2-C3-C5-O6 -48°; C3-C5-C7-F8 -52°,0.03
3,O1-C2-C3-O4 177°; C2-C3-C5-O6 109°; C3-C5-C7-F8 -6°,1.19
4,O1-C2-C3-O4 8°; C2-C3-C5-O6 24°; C3-C5-C7-F8 -179°,1.65

11
O=CC(=O)C(=O)C(F)F conformer 1, 0.00 kcal/mol
O 0.532 0.258 -1.937
C 0.980 -0.686 -1.335
C 0.343 -1.141 -0.035
O 0.682 -2.157 0.513
C -0.810 -0.274 0.504
O -1.875 -0.758 0.764
C -0.521 1.218 0.697
F -1.191 1.672 1.764
F 0.812 1.352 0.932
H 1.832 -1.287 -1.684
H -0.784 1.803 -0.183

11
O=CC(=O)C(=O)C(F)F conformer 2, 0.03 kcal/mol
O -1.361 0.249 2.187
C -0.972 1.154 1.500
C -0.147 0.906 0.246
O -0.066 1.742 -0.622
C 0.611 -0.411 0.114
O 1.290 -0.828 1.011
C 0.538 -1.070 -1.266
F -0.774 -1.158 -1.601
F 1.053 -2.303 -1.207
H -1.229 2.211 1.669
H 1.055 -0.492 -2.031

11
O=CC(=O)C(=O)C(F)F conformer 3, 1.19 kcal/mol
O 1.367 1.480 -0.657
C 0.226 1.791 -0.431
C -0.670 0.867 0.373
O -1.798 1.164 0.669
C -0.048 -0.463 0.828
O 0.214 -0.664 1.982
C 0.162 -1.548 -0.233
F -0.401 -1.134 -1.395
F 1.476 -1.731 -0.438
H -0.238 2.729 -0.766
H -0.290 -2.491 0.070

11
O=CC(=O)C(=O)C(F)F conformer 4, 1.65 kcal/mol
O 1.454 1.230 -2.568
C 0.519 0.795 -1.953
C 0.709 0.284 -0.516
O 1.740 0.423 0.090
C -0.452 -0.483 0.103
O -1.257 -1.045 -0.592
C -0.481 -0.528 1.633
F -1.534 -1.245 2.043
F -0.633 0.752 2.058
H -0.500 0.751 -2.360
H 0.433 -0.934 2.063

O=CC(=O)C(=O)CCO:

conformer,shape,ΔE (kcal/mol)
1,O1-C2-C3-O4 149°; C2-C3-C5-O6 -47°; C3-C5-C7-C8 178°; C5-C7-C8-O9 -64°; C7-C8-O9-H15 71°; hydrogen bond O9-H···O6 2.27 Å,0.00
2,O1-C2-C3-O4 173°; C2-C3-C5-O6 -69°; C3-C5-C7-C8 -60°; C5-C7-C8-O9 59°; C7-C8-O9-H15 71°,1.07
3,O1-C2-C3-O4 -157°; C2-C3-C5-O6 57°; C3-C5-C7-C8 -78°; C5-C7-C8-O9 79°; C7-C8-O9-H15 -60°; hydrogen bond O9-H···O4 2.00 Å,1.66
4,O1-C2-C3-O4 150°; C2-C3-C5-O6 -46°; C3-C5-C7-C8 175°; C5-C7-C8-O9 179°; C7-C8-O9-H15 -179°,1.89
5,O1-C2-C3-O4 -177°; C2-C3-C5-O6 -109°; C3-C5-C7-C8 34°; C5-C7-C8-O9 -63°; C7-C8-O9-H15 -66°,1.90

15
O=CC(=O)C(=O)CCO conformer 1, 0.00 kcal/mol
O 0.861 -3.048 -0.586
C 1.733 -2.241 -0.776
C 1.576 -0.791 -0.341
O 2.544 -0.146 -0.017
C 0.169 -0.194 -0.341
O -0.515 -0.391 -1.320
C -0.227 0.665 0.822
C -1.627 1.228 0.660
O -1.719 2.106 -0.442
H 2.725 -2.499 -1.179
H 0.512 1.465 0.911
H -0.142 0.062 1.731
H -1.888 1.809 1.542
H -2.346 0.410 0.570
H -1.655 1.565 -1.234

15
O=CC(=O)C(=O)CCO conformer 2, 1.07 kcal/mol
O 0.605 2.210 1.151
C -0.565 2.010 0.956
C -1.044 1.055 -0.126
O -2.211 0.759 -0.226
C 0.002 0.544 -1.115
O 0.459 1.337 -1.904
C 0.360 -0.913 -1.055
C 0.926 -1.265 0.319
O -0.008 -0.989 1.353
H -1.372 2.464 1.551
H 1.081 -1.122 -1.844
H -0.544 -1.500 -1.235
H 1.796 -0.648 0.537
H 1.237 -2.310 0.337
H -0.720 -1.630 1.302

15
O=CC(=O)C(=O)CCO conformer 3, 1.66 kcal/mol
O 1.236 -0.711 2.978
C 1.243 -1.457 2.035
C 0.680 -1.030 0.686
O 0.313 -1.869 -0.106
C 0.666 0.462 0.364
O 1.748 1.002 0.412
C -0.596 1.133 -0.091
C -0.922 0.859 -1.567
O -1.496 -0.404 -1.796
H 1.570 -2.507 2.085
H -1.441 0.804 0.515
H -0.441 2.202 0.050
H -1.663 1.588 -1.886
H -0.023 1.011 -2.172
H -0.876 -1.082 -1.507

15
O=CC(=O)C(=O)CCO conformer 4, 1.89 kcal/mol
O 0.398 3.325 -0.255
C 1.424 2.714 -0.396
C 1.441 1.192 -0.459
O 2.285 0.626 -1.112
C 0.383 0.430 0.338
O 0.188 0.783 1.478
C -0.262 -0.745 -0.326
C -1.204 -1.486 0.594
O -1.764 -2.542 -0.170
H 2.398 3.192 -0.584
H 0.523 -1.405 -0.700
H -0.798 -0.387 -1.210
H -1.976 -0.807 0.960
H -0.656 -1.867 1.458
H -2.381 -3.023 0.385

O=CC(=O)C(=O)Cl:

conformer,shape,ΔE (kcal/mol)
1,O1-C2-C3-O4 -178°; C2-C3-C5-O6 87°,0.00
2,O1-C2-C3-O4 -180°; C2-C3-C5-O6 0°,1.76

8
O=CC(=O)C(=O)Cl conformer 1, 0.00 kcal/mol
O 1.685 -0.576 -0.678
C 0.600 -0.348 -1.144
C -0.535 0.160 -0.269
O -1.638 0.365 -0.701
C -0.176 0.419 1.192
O 0.270 1.437 1.598
Cl -0.544 -0.970 2.204
H 0.337 -0.487 -2.202

8
O=CC(=O)C(=O)Cl conformer 2, 1.76 kcal/mol
O 1.916 0.705 -0.445
C 0.859 1.120 -0.062
C -0.397 0.272 0.162
O -1.395 0.819 0.549
C -0.354 -1.243 -0.107
O 0.603 -1.830 -0.483
Cl -1.897 -2.020 0.208
H 0.665 2.178 0.177

O=CC(=O)C(=O)F:

conformer,shape,ΔE (kcal/mol)
1,O1-C2-C3-O4 -176°; C2-C3-C5-O6 -104°,0.00
2,O1-C2-C3-O4 -178°; C2-C3-C5-O6 1°,1.33
3,O1-C2-C3-O4 -2°; C2-C3-C5-O6 -5°,1.50

8
O=CC(=O)C(=O)F conformer 1, 0.00 kcal/mol
O 0.498 -1.377 -1.183
C 0.952 -0.315 -0.845
C 0.200 0.569 0.135
O 0.585 1.666 0.440
C -1.102 -0.011 0.681
O -2.192 0.298 0.363
F -0.843 -0.929 1.619
H 1.902 0.098 -1.211

8
O=CC(=O)C(=O)F conformer 2, 1.33 kcal/mol
O -0.464 0.784 -1.824
C 0.469 0.702 -1.075
C 0.442 0.010 0.286
O 1.437 0.018 0.963
C -0.837 -0.680 0.768
O -1.856 -0.771 0.182
F -0.654 -1.193 1.983
H 1.463 1.129 -1.284

8
O=CC(=O)C(=O)F conformer 3, 1.50 kcal/mol
O -0.696 1.124 -2.004
C -0.745 0.662 -0.898
C 0.480 -0.072 -0.324
O 1.486 -0.239 -0.952
C 0.333 -0.570 1.113
O -0.601 -0.350 1.808
F 1.376 -1.281 1.512
H -1.632 0.726 -0.256